Relaxed molecules, computed positions (Å). Atoms in no particular order

atom x y z
C1 0.466 -0.127 0.438
H2 2.115 -1.400 0.806
F3 -1.654 1.738 -1.450
O4 -0.398 0.175 -0.584
H5 1.986 -0.816 -0.875
C6 1.436 -1.172 -0.006
O7 0.409 0.395 1.512
C8 -1.372 1.117 -0.295
Cl9 -2.835 0.325 0.305
H10 0.890 -2.065 -0.304
H11 -1.042 1.828 0.453

Bonds of each atom but hydrogen, with their lengths:
C1: O4 1.372, C6 1.493, O7 1.195
F3: C8 1.341
O4: C1 1.372, C8 1.385
C6: C1 1.493, H2 1.083, H5 1.088, H10 1.088
O7: C1 1.195
C8: F3 1.341, O4 1.385, Cl9 1.769, H11 1.083
Cl9: C8 1.769

Double bond: C1=O7

C8 [C@@H]: H11, F3, Cl9 clockwise seen from O4

SMILES: CC(=O)O[C@@H](F)Cl

Atoms in the order of the SMILES: C6, C1, O7, O4, C8, F3, Cl9


atom x y z
C1 2.367 1.335 -1.020
H2 3.956 2.705 -0.718
C3 -1.183 -1.565 0.745
O4 -1.224 0.680 1.582
C5 -3.419 -2.666 0.647
O6 2.072 0.652 -1.972
H7 3.859 1.436 0.493
C8 3.760 1.644 -0.569
C9 -2.560 -1.854 1.260
H10 -0.436 -1.966 1.437
H11 -2.835 -1.351 2.177
H12 -4.403 -2.846 1.052
C13 -0.924 -0.072 0.678
O14 1.454 1.923 -0.228
N15 -0.329 0.360 -0.475
H16 -0.499 2.337 0.020
H17 4.466 1.055 -1.142
H18 -0.005 2.002 -1.677
H19 -0.015 -0.307 -1.158
H20 -3.160 -3.169 -0.276
C21 0.089 1.708 -0.636
H22 -1.029 -2.041 -0.223

Bonds of each atom but hydrogen, with their lengths:
C1: O6 1.208, C8 1.496, O14 1.344
C3: C9 1.498, H10 1.094, C13 1.517, H22 1.090
O4: C13 1.214
C5: C9 1.332, H12 1.079, H20 1.083
O6: C1 1.208
C8: C1 1.496, H2 1.089, H7 1.087, H17 1.083
C9: C3 1.498, C5 1.332, H11 1.081
C13: C3 1.517, O4 1.214, N15 1.368
O14: C1 1.344, C21 1.441
N15: C13 1.368, H19 1.005, C21 1.420
C21: O14 1.441, N15 1.420, H16 1.082, H18 1.086

Double bonds: C1=O6, O4=C13, C5=C9

SMILES: C=CCC(=O)NCOC(C)=O

Atoms in the order of the SMILES: C5, C9, C3, C13, O4, N15, C21, O14, C1, C8, O6


atom x y z
H1 -1.448 -0.060 2.760
C2 -1.665 2.015 2.246
S3 1.944 -0.983 0.402
C4 -1.418 0.673 1.963
C5 0.658 -1.933 -1.593
C6 -1.127 0.263 0.666
C7 2.838 -1.518 -0.971
H8 -1.646 -1.583 -0.291
H9 -0.148 -2.264 -2.231
H10 -1.812 4.001 1.446
H11 2.409 -2.382 -2.899
C12 2.039 -1.998 -1.960
H13 -1.885 2.318 3.260
C14 0.444 -1.418 -0.352
C15 -1.084 1.219 -0.349
C16 -1.333 2.556 -0.072
C17 -0.856 -1.191 0.354
H18 -0.892 -1.767 1.281
H19 -0.840 0.911 -1.357
H20 4.552 -1.698 -1.752
C21 -1.624 2.959 1.229
H22 -1.296 3.287 -0.868
O23 4.189 -1.406 -0.912

Bonds of each atom but hydrogen, with their lengths:
C2: C4 1.394, H13 1.081, C21 1.388
S3: C7 1.724, C14 1.734
C4: H1 1.083, C2 1.394, C6 1.391
C5: H9 1.080, C12 1.430, C14 1.361
C6: C4 1.391, C15 1.395, C17 1.512
C7: S3 1.724, C12 1.359, O23 1.357
C12: C5 1.430, C7 1.359, H11 1.080
C14: S3 1.734, C5 1.361, C17 1.497
C15: C6 1.395, C16 1.388, H19 1.082
C16: C15 1.388, C21 1.393, H22 1.081
C17: C6 1.512, H8 1.093, C14 1.497, H18 1.092
C21: C2 1.388, H10 1.081, C16 1.393
O23: C7 1.357, H20 0.961

Aromatic bonds: C2:C4, C2:C21, S3:C7, S3:C14, C4:C6, C5:C12, C5:C14, C6:C15, C7:C12, C15:C16, C16:C21

SMILES: Oc1ccc(Cc2ccccc2)s1

Atoms in the order of the SMILES: O23, C7, C12, C5, C14, C17, C6, C4, C2, C21, C16, C15, S3


atom x y z
C1 -1.006 -2.040 -0.626
H2 1.103 -1.445 -0.811
N3 0.980 3.410 1.035
C4 0.024 0.169 0.240
C5 0.938 2.467 0.369
H6 0.555 0.720 2.109
H7 1.917 0.870 -0.539
O8 -0.795 -1.114 -1.708
C9 0.101 -1.091 -0.597
O10 -1.316 0.620 0.310
H11 -1.886 -1.839 -0.031
H12 0.501 1.468 -1.415
H13 -0.063 -0.789 2.005
N14 0.539 -0.120 1.542
C15 0.899 1.242 -0.427
H16 -1.687 0.545 -0.577
H17 -0.807 -3.073 -0.877

Bonds of each atom but hydrogen, with their lengths:
C1: O8 1.440, C9 1.458, H11 1.081, H17 1.082
N3: C5 1.155
C4: C9 1.515, O10 1.416, N14 1.430, C15 1.537
C5: N3 1.155, C15 1.461
O8: C1 1.440, C9 1.427
C9: C1 1.458, H2 1.084, C4 1.515, O8 1.427
O10: C4 1.416, H16 0.964
N14: C4 1.430, H6 1.014, H13 1.012
C15: C4 1.537, C5 1.461, H7 1.090, H12 1.089

Triple bond: N3#C5

SMILES: N#CC[C@@](N)(O)[C@H]1CO1

Atoms in the order of the SMILES: N3, C5, C15, C4, N14, O10, C9, C1, O8


atom x y z
C1 0.735 2.067 1.069
H2 -2.611 -1.772 0.174
H3 -1.371 -2.382 -1.932
H4 2.689 2.715 1.325
C5 0.200 0.217 -0.275
H6 0.890 -0.441 0.265
H7 -1.043 -1.791 1.100
C8 2.051 1.983 0.858
H9 2.511 1.224 0.247
H10 0.189 -2.410 -0.996
C11 -0.995 -0.552 -0.731
H12 0.307 2.841 1.690
H13 0.739 0.653 -1.122
C14 -0.804 -1.995 -1.101
O15 -0.235 1.260 0.586
H16 -1.707 0.013 -1.314
C17 -1.543 -1.628 0.156

Bonds of each atom but hydrogen, with their lengths:
C1: C8 1.335, H12 1.081, O15 1.351
C5: H6 1.096, C11 1.492, H13 1.095, O15 1.421
C8: C1 1.335, H4 1.077, H9 1.077
C11: C5 1.492, C14 1.502, H16 1.080, C17 1.498
C14: H3 1.078, H10 1.081, C11 1.502, C17 1.504
O15: C1 1.351, C5 1.421
C17: H2 1.078, H7 1.081, C11 1.498, C14 1.504

Double bond: C1=C8

SMILES: C=COCC1CC1

Atoms in the order of the SMILES: C8, C1, O15, C5, C11, C14, C17


atom x y z
C1 -1.395 0.301 -1.523
C2 -2.335 -0.336 -0.760
C3 -3.406 1.676 -1.151
H4 0.431 -1.230 5.014
H5 2.120 1.337 -2.716
C6 1.248 -1.404 4.325
H7 -0.247 -0.076 -4.057
O8 0.202 0.270 2.942
O9 0.458 -1.530 0.387
C10 1.109 -0.490 3.148
H11 -2.179 -1.324 -0.354
O12 2.166 -0.620 2.311
H13 2.203 -1.235 4.816
H14 1.707 1.286 -4.520
O15 0.939 0.245 -0.927
C16 -0.037 -0.206 -1.895
H17 1.231 -2.435 3.975
H18 3.034 0.118 0.650
C19 0.401 0.247 -3.252
C20 2.053 0.127 1.116
H21 -0.065 -1.296 -1.852
S22 -1.925 1.873 -1.981
H23 -4.350 0.135 0.028
H24 -4.136 2.468 -1.157
C25 1.048 -0.506 0.178
H26 1.750 1.152 1.314
C27 1.470 0.997 -3.507
C28 -3.495 0.455 -0.547

Bonds of each atom but hydrogen, with their lengths:
C1: C2 1.368, C16 1.497, S22 1.721
C2: C1 1.368, H11 1.079, C28 1.420
C3: S22 1.709, H24 1.077, C28 1.365
C6: H4 1.083, C10 1.497, H13 1.087, H17 1.089
O8: C10 1.201
O9: C25 1.200
C10: C6 1.497, O8 1.201, O12 1.355
O12: C10 1.355, C20 1.414
O15: C16 1.447, C25 1.340
C16: C1 1.497, O15 1.447, C19 1.496, H21 1.091
C19: H7 1.083, C16 1.496, C27 1.331
C20: O12 1.414, H18 1.086, C25 1.513, H26 1.087
S22: C1 1.721, C3 1.709
C25: O9 1.200, O15 1.340, C20 1.513
C27: H5 1.079, H14 1.080, C19 1.331
C28: C2 1.420, C3 1.365, H23 1.079

Double bonds: O8=C10, O9=C25, C19=C27
Aromatic bonds: C1:C2, C1:S22, C2:C28, C3:S22, C3:C28

C16 [C@@H]: H21, O15, C1 clockwise seen from C19

SMILES: C=C[C@@H](OC(=O)COC(C)=O)c1cccs1

Atoms in the order of the SMILES: C27, C19, C16, O15, C25, O9, C20, O12, C10, C6, O8, C1, C2, C28, C3, S22